Conformers, calculated (gas phase, atoms numbered as in the SMILES, hydrogens last, machine-learned potential, ±0.1 kcal/mol)

**FC(F)(F)OC=C=CC1CCC1**

conformer: shape | relative energy (kcal/mol)
- 1: F1-C2-O5-C6 60°; C2-O5-C6-C7 0°; C7-C8-C9-C10 1° | 0.00
- 2: F1-C2-O5-C6 179°; C2-O5-C6-C7 0°; C7-C8-C9-C10 124° | 0.47
- 3: F1-C2-O5-C6 60°; C2-O5-C6-C7 -167°; C7-C8-C9-C10 -129° | 0.66
- 4: F1-C2-O5-C6 60°; C2-O5-C6-C7 -1°; C7-C8-C9-C10 -15° | 0.88
- 5: F1-C2-O5-C6 60°; C2-O5-C6-C7 -178°; C7-C8-C9-C10 -58° | 1.71

**Cc1cc(C)c(C)c(CO)c1**

- 1: C6-C8-C9-O10 -67°; C8-C9-O10-H24 -48° | 0.00
- 2: C6-C8-C9-O10 68°; C8-C9-O10-H24 180° | 1.46